**Deprotonation enthalpies, calculated (gas phase, 298.15 K, ±1.8 kJ/mol)**

**Nc1csc(F)n1**

ion formed: atom, deprotonation enthalpy (kJ/mol)
[NH-]c1csc(F)n1: N, 1514

**Nc1csc(N)n1**

[NH-]c1nc(N)cs1: N, 1482
[NH-]c1csc(N)n1: N, 1545

**Nc1csc(O)n1**

Nc1csc([O-])n1: O, 1394
[NH-]c1csc(O)n1: N, 1532

**Nc1csc(S)n1**

Nc1csc([S-])n1: S, 1384
[NH-]c1csc(S)n1: N, 1521

**Nc1cscn1**

[NH-]c1cscn1: N, 1536

**Nc1nc(Br)cs1**

[NH-]c1nc(Br)cs1: N, 1444